Calculated tautomers (gas phase, 298.15 K, from a machine-learned potential, ±1.7 kJ/mol):

tautomer A,tautomer B,ΔH (A to B) (kJ/mol),ΔG (A to B) (kJ/mol)
NC(=O)CC#CCC=O,N=C(O)CC#CCC=O,57.5,57.2
NC(=O)CC#CCC=O,NC(O)=CC#CCC=O,66.9,68.6
NC(=O)CC#CCC=O,NC(=O)CC#CC=CO,13.9,14.2
NC(=O)CC#CCC=O,NC(O)=CC#CC=CO,82.9,82.7
CC(=S)CF,CC(S)=CF,-2.3,-1.1
CC(=S)CF,C=C(S)CF,9.0,10.4
Nc1ccncc1CO,N=c1cc[nH]cc1CO,54.5,54.9
NC(=O)C1NC1Br,N=C(O)C1NC1Br,54.1,56.4
NC(=O)C1NC1Br,NC(O)=C1NC1Br,158.6,156.8